Reaction energies, calculated (isolated molecules, 298.15 K, from a machine-learned potential, ±0.6 kcal/mol)

reaction: ΔH (kcal/mol); ΔG (kcal/mol)
C=Cc1cscc1C + hydrogen bromide, Br → Cc1cscc1C(C)Br: -17.9; -7.2
C=Cc1cscc1C + chlorine, ClCl → C=Cc1c(C)csc1Cl + hydrogen chloride, Cl: -25.9; -25.4
C=Cc1cscc1C + methane, C → ethylene, C=C + Cc1cscc1C: 5.8; 4.8
C=Cc1cscc1C + chlorine, ClCl → C=Cc1csc(Cl)c1C + hydrogen chloride, Cl: -26.1; -25.7
C#CCNC(N)=S + methane, C → acetylene, C#C + CCNC(N)=S: 4.2; 4.5
C#CCNC(N)=S + hydrogen, [H][H] → C=CCNC(N)=S: -42.7; -33.2
C#CCNC(N)=S + methane, C → propyne, C#CC + CNC(N)=S: 1.1; -0.1
C#CCNC(N)=S + chlorine, ClCl → C#CC(Cl)NC(N)=S + hydrogen chloride, Cl: -27.3; -26.4